## Computed reaction energies (gas phase, 298.15 K, from a machine-learned potential, ±0.03 eV)

reaction: type; ΔH (eV)
NCCc1cccc(-c2ccc(N)cc2)c1 + chlorine (ClCl) = NCCc1cc(Cl)cc(-c2ccc(N)cc2)c1 + hydrogen chloride (Cl): chlorination of the aromatic ring; -1.297
NCCc1cccc(-c2ccc(N)cc2)c1 + methane (C) = ethylamine (CCN) + Cc1cccc(-c2ccc(N)cc2)c1: exchange of groups with methane; 0.163
CCc1cccc(-c2ccccc2)c1 + chlorine (ClCl) = CC(Cl)c1cccc(-c2ccccc2)c1 + hydrogen chloride (Cl): chlorination of a saturated carbon; -1.313
CCc1cccc(-c2ccccc2)c1 + methane (C) = ethane (CC) + Cc1cccc(-c2ccccc2)c1: exchange of groups with methane; 0.116
Cc1cccc(C=CCC(C)(C)C)c1 + methane (C) = neopentane (CC(C)(C)C) + CC=Cc1cccc(C)c1: exchange of groups with methane; 0.101
Cc1cccc(C=CCC(C)(C)C)c1 + water (O) = Cc1cccc(C(O)CCC(C)(C)C)c1: addition of water to the C=C bond; -0.299
CC(=O)OCNc1cccc(-c2ccccc2)c1 + chlorine (ClCl) = CC(=O)OC(Cl)Nc1cccc(-c2ccccc2)c1 + hydrogen chloride (Cl): chlorination of a saturated carbon; -1.186
CC(=O)OCNc1cccc(-c2ccccc2)c1 + chlorine (ClCl) = CC(=O)OCNc1cc(Cl)cc(-c2ccccc2)c1 + hydrogen chloride (Cl): chlorination of the aromatic ring; -1.286
NCc1cc(C(N)=O)[nH]n1 + nitric acid (O[N+](=O)[O-]) = NCc1n[nH]c(C(N)=O)c1[N+](=O)[O-] + water (O): nitration of the aromatic ring with nitric acid; -1.266
NCc1cc(C(N)=O)[nH]n1 + methane (C) = methylamine (CN) + Cc1cc(C(N)=O)[nH]n1: exchange of groups with methane; 0.176
2-(4-(trifluoromethyl)phenyl)furan (FC(F)(F)c1ccc(-c2ccco2)cc1) + nitric acid (O[N+](=O)[O-]) = O=[N+]([O-])c1cc(C(F)(F)F)ccc1-c1ccco1 + water (O): nitration of the aromatic ring with nitric acid; -0.982
2-(4-(trifluoromethyl)phenyl)furan (FC(F)(F)c1ccc(-c2ccco2)cc1) + chlorine (ClCl) = FC(F)(F)c1ccc(-c2ccco2)c(Cl)c1 + hydrogen chloride (Cl): chlorination of the aromatic ring; -1.149
CSc1ccc2ccc([N+](=O)[O-])cc2n1 + chlorine (ClCl) = CSc1cc(Cl)c2ccc([N+](=O)[O-])cc2n1 + hydrogen chloride (Cl): chlorination of the aromatic ring; -1.237
CSc1ccc2ccc([N+](=O)[O-])cc2n1 + nitric acid (O[N+](=O)[O-]) = CSc1ccc2cc([N+](=O)[O-])c([N+](=O)[O-])cc2n1 + water (O): nitration of the aromatic ring with nitric acid; -0.848
C#CC(N)C(=O)NCCOC + hydrogen ([H][H]) = C=CC(N)C(=O)NCCOC: hydrogenation of the C#C bond to C=C; -1.854
C#CC(N)C(=O)NCCOC + methane (C) = C#CC(C)N + COCCNC=O: exchange of groups with methane; 0.315
COC(=O)CNC(=O)CC=O + hydrogen peroxide (OO) = COC(=O)CNC(=O)CC(=O)O + water (O): oxidation of the C(=O)-H group with hydrogen peroxide; -3.889
COC(=O)CNC(=O)CC=O + water (O) = COC(=O)CNC(=O)CC(O)O: hydration of the carbonyl group; -0.500
CS(=O)(=O)c1cc2ccccc2[nH]1 + chlorine (ClCl) = O=S(=O)(CCl)c1cc2ccccc2[nH]1 + hydrogen chloride (Cl): chlorination of a saturated carbon; -1.007
CS(=O)(=O)c1cc2ccccc2[nH]1 + chlorine (ClCl) = CS(=O)(=O)c1cc2cccc(Cl)c2[nH]1 + hydrogen chloride (Cl): chlorination of the aromatic ring; -1.280
COCC(N)C(=O)NCCO + methane (C) = ethanol (CCO) + CNC(=O)C(N)COC: exchange of groups with methane; 0.267
COCC(N)C(=O)NCCO + water (O) = COCC(N)C(=O)O + ethanolamine (NCCO): hydrolysis of the C(=O)-N bond; 0.354
C#CC(CO)CC(C)C + chlorine (ClCl) = C#CC(Cl)(CO)CC(C)C + hydrogen chloride (Cl): chlorination of a saturated carbon; -1.205
C#CC(CO)CC(C)C = C#CC(=C)CC(C)C + water (O): loss of water; 0.258